**Computed reaction enthalpies from bond strengths (isolated molecules, 298.15 K, bond dissociation enthalpies in kcal/mol, from a machine-learned potential, ±0.5 kcal/mol)**

NCc1ncns1 + ClCl (chlorine) -> NCc1nc(Cl)ns1 + Cl (hydrogen chloride): ΔH -27.4 kcal/mol
  broken: C-H in NCc1ncns1 113.3, Cl-Cl in ClCl (chlorine) 57.8
  formed: C-Cl in NCc1nc(Cl)ns1 95.5, H-Cl in Cl (hydrogen chloride) 103.0

CNc1cccc(S)c1 + ClCl (chlorine) -> Cl (hydrogen chloride) + Sc1cccc(NCCl)c1: ΔH -32.0 kcal/mol
  broken: H-C in CNc1cccc(S)c1 91.6, Cl-Cl in ClCl (chlorine) 57.8
  formed: H-Cl in Cl (hydrogen chloride) 103.0, C-Cl in Sc1cccc(NCCl)c1 78.4